## Enthalpies of isomers (calculated, isolated molecules, 298.15 K)

### C6H11NO2 (±0.8 kJ/mol)

| isomer | ΔH relative to the lowest isomer listed (kJ/mol) |
| --- | --- |
| NC[C@@H]1C[C@H]1CC(=O)O | 0 |
| NC[C@@H]1C[C@@H]1CC(=O)O | 7 |

### C9H18NP (±0.9 kJ/mol)

| isomer | ΔH relative to the lowest isomer listed (kJ/mol) |
| --- | --- |
| CP(C)[C@@]12CCC[C@@H]1CNC2 | 0 |
| CP(C)[C@@]12CCC[C@H]1CNC2 | 62 |

### C6H11N3O2 (±0.9 kJ/mol)

| isomer | ΔH relative to the lowest isomer listed (kJ/mol) |
| --- | --- |
| CC(=O)N[C@@H]1C(=O)N[C@H]1CN | 0 |
| CC(=O)N[C@@H]1C(=O)N[C@@H]1CN | 2 |

### C15H27NOS2 (±1.2 kJ/mol)

| isomer | ΔH relative to the lowest isomer listed (kJ/mol) |
| --- | --- |
| CCO[C@@]1(C[C@@H]2CCC[C@@H]3SCC[C@@]23C)CSCN1 | 0 |
| CCO[C@@]1(C[C@H]2CCC[C@@H]3SCC[C@]23C)CSCN1 | 4 |
| CCO[C@@]1(C[C@@H]2CCC[C@H]3SCC[C@]23C)CSCN1 | 12 |
| CCO[C@@]1(C[C@H]2CCC[C@@H]3SCC[C@@]23C)CSCN1 | 36 |

### C7H14N2O (±1.9 kJ/mol)

| isomer | ΔH relative to the lowest isomer listed (kJ/mol) |
| --- | --- |
| NN[C@@H]1CC[C@H]2OCC[C@@H]12 | 0 |
| CN(C)CN(C)/C=C/C=O | 5 |

### C10H11NO (±0.9 kJ/mol)

| isomer | ΔH relative to the lowest isomer listed (kJ/mol) |
| --- | --- |
| C=C/C=N/COc1ccccc1 | 0 |
| C=C/C=N\COc1ccccc1 | 22 |

### C5H12N2O (±0.8 kJ/mol)

| isomer | ΔH relative to the lowest isomer listed (kJ/mol) |
| --- | --- |
| CN(/C=C\N)CCO | 0 |
| CN(/C=C/N)CCO | 9 |

### C6H7NO (±0.8 kJ/mol)

| isomer | ΔH relative to the lowest isomer listed (kJ/mol) |
| --- | --- |
| C=C/C=C/OCC#N | 0 |
| C=C/C=C\OCC#N | 5 |